## Enthalpies of homolysis of CCN1CCN(CN)CC1 (computed, isolated molecules, 298.15 K, ±0.02 eV)

{"bond": "N-H", "radicals_formed": "CCN1CCN(C[NH])CC1 + hydrogen atom, [H]", "enthalpy_of_homolysis_ev": 4.387}
{"bond": "C-H", "radicals_formed": "[CH2]CN1CCN(CN)CC1 + hydrogen atom, [H]", "enthalpy_of_homolysis_ev": 4.381}
{"bond": "C-H", "radicals_formed": "CCN1[CH]CN(CN)CC1 + hydrogen atom, [H]", "enthalpy_of_homolysis_ev": 4.043}
{"bond": "C-H", "radicals_formed": "CCN1C[CH]N(CN)CC1 + hydrogen atom, [H]", "enthalpy_of_homolysis_ev": 4.012}
{"bond": "C-H", "radicals_formed": "CCN1CCN([CH]N)CC1 + hydrogen atom, [H]", "enthalpy_of_homolysis_ev": 4.009}
{"bond": "C-H", "radicals_formed": "C[CH]N1CCN(CN)CC1 + hydrogen atom, [H]", "enthalpy_of_homolysis_ev": 4.005}
{"bond": "C-C", "radicals_formed": "methyl radical, [CH3] + [CH2]N1CCN(CN)CC1", "enthalpy_of_homolysis_ev": 3.544}
{"bond": "C-N", "radicals_formed": "ethyl radical, [CH2]C + NCN1CC[N]CC1", "enthalpy_of_homolysis_ev": 3.503}
{"bond": "C-N", "radicals_formed": "[CH2]N1CCN(CC)CC1 + amino radical, [NH2]", "enthalpy_of_homolysis_ev": 3.501}
{"bond": "C-N", "radicals_formed": "CCN1CC[N]CC1 + [CH2]N", "enthalpy_of_homolysis_ev": 3.342}